Bonds broken and formed, calculated (gas phase, 298.15 K, bond dissociation enthalpies in kJ/mol, ±2 kJ/mol):

CN(C)CC#CCCO + hydrogen peroxide (OO) -> CN(C)CC#CCO + OCO
Broken: C-C in CN(C)CC#CCCO 320.7, O-O in hydrogen peroxide (OO) 209.5
Formed: C-O in CN(C)CC#CCO 336.4, C-O in OCO 412.8
ΔH = 530.2 - 749.2 = -219.0 kJ/mol